Calculated enthalpies of isomers (gas phase, 298.15 K)

C8H11N7O (±0.7 kcal/mol):

isomer,relative enthalpy (kcal/mol)
C[C@@H](c1ncncn1)[C@H](CO)c1nnn[nH]1,0.0
CN(C)c1nncc(OCc2c[nH]nn2)n1,26.5
CC(C)(C)c1ncc(/N=N/c2nn[nH]n2)o1,39.1

C10H9N (±0.2 kcal/mol):

isomer,relative enthalpy (kcal/mol)
CC#C/C=C/c1ccncc1,0.0
CC#C/C=C\c1ccncc1,0.4

C16H20OS3 (±0.3 kcal/mol):

isomer,relative enthalpy (kcal/mol)
O=C(C1CCCCC1)[C@@H]1C[C@H]2c3cscc3CS[C@H]2S1,0.0
O=C(C1CCCCC1)[C@@H]1C[C@@H]2c3cscc3CS[C@@H]2S1,1.4
O=C(C1CCCCC1)[C@@H]1C[C@H]2c3cscc3CS[C@@H]2S1,1.7
O=C(C1CCCCC1)[C@@H]1C[C@@H]2c3cscc3CS[C@H]2S1,2.6

C9H13NO2 (±0.2 kcal/mol):

isomer,relative enthalpy (kcal/mol)
CC(=O)N/C=C\C(=O)CC1CC1,0.0
CC(=O)N/C=C/C(=O)CC1CC1,6.0

C11H8F4O2 (±0.3 kcal/mol):

isomer,relative enthalpy (kcal/mol)
O=C1OC[C@@H](C(F)(F)F)[C@@H]1c1ccc(F)cc1,0.0
O=C1OC[C@@H](C(F)(F)F)[C@H]1c1ccc(F)cc1,2.3

C4H7F2N (±0.17 kcal/mol):

isomer,relative enthalpy (kcal/mol)
N/C=C\CC(F)F,0.0
N/C=C/CC(F)F,0.9

C12H9F3O2 (±0.3 kcal/mol):

isomer,relative enthalpy (kcal/mol)
C=C/C=C(\C(=O)Oc1ccccc1)C(F)(F)F,0.0
C=C/C=C(/C(=O)Oc1ccccc1)C(F)(F)F,1.2

C5H12N2O (±0.4 kcal/mol):

isomer,relative enthalpy (kcal/mol)
CNC(=O)CN(C)C,0.0
CN(C)[C@@H]1COCN1,23.3
COC/N=C/N(C)C,25.9